## Computed bond strengths (gas phase, 298.15 K, ±0.5 kcal/mol)

### C=C(C)C(C=O)CCl

{"bond": "C-C", "radicals_formed": "C=[C]C(C=O)CCl + [CH3] (methyl radical)", "bond_dissociation_enthalpy_kcal_per_mol": 100.6}
{"bond": "C-C", "radicals_formed": "C=[C]C + O=C[CH]CCl", "bond_dissociation_enthalpy_kcal_per_mol": 89.7}
{"bond": "C-C", "radicals_formed": "C=C(C)[CH]CCl + [CH]=O (formyl radical)", "bond_dissociation_enthalpy_kcal_per_mol": 68.7}
{"bond": "C-C", "radicals_formed": "C=C(C)[CH]C=O + [CH2]Cl", "bond_dissociation_enthalpy_kcal_per_mol": 69.3}
{"bond": "C-Cl", "radicals_formed": "[CH2]C(C=O)C(=C)C + [Cl] (chlorine atom)", "bond_dissociation_enthalpy_kcal_per_mol": 84.5}
{"bond": "C-H", "radicals_formed": "[CH]=C(C)C(C=O)CCl + [H] (hydrogen atom)", "bond_dissociation_enthalpy_kcal_per_mol": 112.3}
{"bond": "C-H", "radicals_formed": "[CH2]C(=C)C(C=O)CCl + [H] (hydrogen atom)", "bond_dissociation_enthalpy_kcal_per_mol": 88.8}
{"bond": "C-H", "radicals_formed": "C=C(C)[C](C=O)CCl + [H] (hydrogen atom)", "bond_dissociation_enthalpy_kcal_per_mol": 82.3}
{"bond": "C-H", "radicals_formed": "C=C(C)C([C]=O)CCl + [H] (hydrogen atom)", "bond_dissociation_enthalpy_kcal_per_mol": 90.3}
{"bond": "C-H", "radicals_formed": "C=C(C)C([CH]Cl)C=O + [H] (hydrogen atom)", "bond_dissociation_enthalpy_kcal_per_mol": 97.7}

### C=C(C)CC(C=O)C1CC1

{"bond": "C-C", "radicals_formed": "C=[C]CC(C=O)C1CC1 + [CH3] (methyl radical)", "bond_dissociation_enthalpy_kcal_per_mol": 99.2}
{"bond": "C-C", "radicals_formed": "C=[C]C + [CH2]C(C=O)C1CC1", "bond_dissociation_enthalpy_kcal_per_mol": 98.5}
{"bond": "C-C", "radicals_formed": "[CH2]C(=C)C + O=C[CH]C1CC1", "bond_dissociation_enthalpy_kcal_per_mol": 62.8}
{"bond": "C-C", "radicals_formed": "C=C(C)C[CH]C1CC1 + [CH]=O (formyl radical)", "bond_dissociation_enthalpy_kcal_per_mol": 80.1}
{"bond": "C-C", "radicals_formed": "C=C(C)C[CH]C=O + [CH]1CC1", "bond_dissociation_enthalpy_kcal_per_mol": 88.3}
{"bond": "C-H", "radicals_formed": "[CH]=C(C)CC(C=O)C1CC1 + [H] (hydrogen atom)", "bond_dissociation_enthalpy_kcal_per_mol": 111.9}
{"bond": "C-H", "radicals_formed": "[CH2]C(=C)CC(C=O)C1CC1 + [H] (hydrogen atom)", "bond_dissociation_enthalpy_kcal_per_mol": 88.4}
{"bond": "C-H", "radicals_formed": "C=C(C)[CH]C(C=O)C1CC1 + [H] (hydrogen atom)", "bond_dissociation_enthalpy_kcal_per_mol": 86.9}
{"bond": "C-H", "radicals_formed": "C=C(C)C[C](C=O)C1CC1 + [H] (hydrogen atom)", "bond_dissociation_enthalpy_kcal_per_mol": 84.0}
{"bond": "C-H", "radicals_formed": "C=C(C)CC([C]=O)C1CC1 + [H] (hydrogen atom)", "bond_dissociation_enthalpy_kcal_per_mol": 89.1}
{"bond": "C-H", "radicals_formed": "C=C(C)CC(C=O)[C]1CC1 + [H] (hydrogen atom)", "bond_dissociation_enthalpy_kcal_per_mol": 106.5}
{"bond": "C-H", "radicals_formed": "C=C(C)CC(C=O)C1[CH]C1 + [H] (hydrogen atom)", "bond_dissociation_enthalpy_kcal_per_mol": 109.2}

### C=C(C)CC(C=O)OC(F)(F)F

{"bond": "C-C", "radicals_formed": "C=[C]CC(C=O)OC(F)(F)F + [CH3] (methyl radical)", "bond_dissociation_enthalpy_kcal_per_mol": 100.4}
{"bond": "C-C", "radicals_formed": "C=[C]C + [CH2]C(C=O)OC(F)(F)F", "bond_dissociation_enthalpy_kcal_per_mol": 99.5}
{"bond": "C-C", "radicals_formed": "[CH2]C(=C)C + O=C[CH]OC(F)(F)F", "bond_dissociation_enthalpy_kcal_per_mol": 67.5}
{"bond": "C-C", "radicals_formed": "C=C(C)C[CH]OC(F)(F)F + [CH]=O (formyl radical)", "bond_dissociation_enthalpy_kcal_per_mol": 80.5}
{"bond": "C-O", "radicals_formed": "C=C(C)C[CH]C=O + [O]C(F)(F)F", "bond_dissociation_enthalpy_kcal_per_mol": 87.5}
{"bond": "C-O", "radicals_formed": "C=C(C)CC([O])C=O + F[C](F)F", "bond_dissociation_enthalpy_kcal_per_mol": 103.7}
{"bond": "C-F", "radicals_formed": "C=C(C)CC(C=O)O[C](F)F + [F] (fluorine atom)", "bond_dissociation_enthalpy_kcal_per_mol": 128.2}
{"bond": "C-H", "radicals_formed": "[CH]=C(C)CC(C=O)OC(F)(F)F + [H] (hydrogen atom)", "bond_dissociation_enthalpy_kcal_per_mol": 112.5}
{"bond": "C-H", "radicals_formed": "[CH2]C(=C)CC(C=O)OC(F)(F)F + [H] (hydrogen atom)", "bond_dissociation_enthalpy_kcal_per_mol": 88.7}
{"bond": "C-H", "radicals_formed": "C=C(C)[CH]C(C=O)OC(F)(F)F + [H] (hydrogen atom)", "bond_dissociation_enthalpy_kcal_per_mol": 89.8}
{"bond": "C-H", "radicals_formed": "C=C(C)C[C](C=O)OC(F)(F)F + [H] (hydrogen atom)", "bond_dissociation_enthalpy_kcal_per_mol": 88.4}
{"bond": "C-H", "radicals_formed": "C=C(C)CC([C]=O)OC(F)(F)F + [H] (hydrogen atom)", "bond_dissociation_enthalpy_kcal_per_mol": 90.7}